# Reaction enthalpies from bond strengths, computed (isolated molecules, 298.15 K, bond dissociation enthalpies in kcal/mol, from a machine-learned potential, ±0.6 kcal/mol)

O=C(O)c1ccc2nc(C(F)(F)F)[nH]c2c1 + O (water) → O=C(O)c1ccc2nc(O)[nH]c2c1 + FC(F)F (fluoroform): ΔH 0.4 kcal/mol
  broken: C-C in O=C(O)c1ccc2nc(C(F)(F)F)[nH]c2c1 109.9, O-H in O (water) 118.6
  formed: C-O in O=C(O)c1ccc2nc(O)[nH]c2c1 121.5, C-H in FC(F)F (fluoroform) 106.6

C#Cc1cccc2cc(C#N)[nH]c12 + S (hydrogen sulfide) → C#CS (mercaptoacetylene) + N#Cc1cc2ccccc2[nH]1: ΔH 11.9 kcal/mol
  broken: C-C in C#Cc1cccc2cc(C#N)[nH]c12 142.5, S-H in S (hydrogen sulfide) 90.9
  formed: C-S in C#CS (mercaptoacetylene) 107.5, C-H in N#Cc1cc2ccccc2[nH]1 114.0